## Arch cut from silver, Ag28, computed

Root-mean-square spreads of the atoms along three axes (Å): as cut 6.9 × 3.1 × 1.0, relaxed 3.0 × 2.0 × 1.6

Energy released: 16.5 eV, error not measured

As cut (Å):
Ag -10.16 -2.00 -0.01
Ag -10.13 -2.01 4.04
Ag -10.17 -2.03 8.13
Ag -10.08 -0.00 -2.08
Ag -10.15 0.00 2.04
Ag -10.18 -0.02 6.07
Ag -8.11 -2.04 6.09
Ag -8.09 0.01 8.13
Ag -6.08 -2.01 8.13
Ag -6.07 -0.04 6.09
Ag -4.06 -2.06 6.10
Ag -4.06 -0.01 8.12
Ag -2.02 -1.96 8.13
Ag -2.03 0.01 6.07
Ag -0.01 -2.01 6.09
Ag -0.00 -0.05 8.12
Ag 2.04 -2.04 8.10
Ag 2.02 -0.00 6.09
Ag 4.03 -2.06 6.05
Ag 4.06 0.03 8.14
Ag 6.07 -2.04 8.10
Ag 6.04 0.03 6.08
Ag 8.10 -2.05 -2.06
Ag 8.10 -2.00 2.04
Ag 8.16 -1.98 6.07
Ag 8.13 -0.01 -0.03
Ag 8.10 -0.03 4.05
Ag 8.10 0.03 8.11

Relaxed (Å):
Ag (-4.70, -0.55, 2.49); Ag (-6.58, -2.07, 3.93); Ag (-5.94, -1.75, 6.76); Ag (-2.37, 0.78, 1.67); Ag (-2.19, -1.69, 2.87); Ag (-5.77, 0.36, 4.92); Ag (-4.04, -1.95, 4.82); Ag (-3.87, 0.16, 6.90); Ag (-3.30, -2.58, 7.36); Ag (-3.17, 0.94, 4.29); Ag (-1.60, -3.49, 4.90); Ag (-1.55, -0.87, 5.74); Ag (-0.60, -2.90, 7.41); Ag (-1.00, 2.35, 3.60); Ag (0.80, -1.93, 4.99); Ag (-1.65, -0.53, 8.53); Ag (0.95, -2.06, 9.52); Ag (-1.45, 1.72, 6.44); Ag (2.07, -3.20, 7.12); Ag (0.82, -0.36, 7.41); Ag (3.30, -1.08, 8.37); Ag (0.77, 0.93, 5.03); Ag (0.06, -0.22, 2.68); Ag (0.20, -3.13, 2.66); Ag (3.91, -1.83, 5.72); Ag (2.64, -3.55, 4.01); Ag (2.68, -0.56, 3.59); Ag (3.16, 0.71, 6.29)

## Fish cut from calcium oxide, Ca17O17, heated, 1.5 ps at each temperature

| temperature (K) | bonds left from before heating | pieces | outcome |
| --- | --- | --- | --- |
| 300 | 100% | 1 | bends but holds |
| 700 | 95% | 1 | bends but holds |
| 1100 | 95% | 1 | bends but holds |
| 1600 | 95% | 1 | bends but holds |
| 2200 | 91% | 1 | bends but holds |

Relaxed (Å):
Ca -8.87 -1.92 -1.51
O -6.69 -2.00 -1.77
Ca -6.43 -2.18 0.51
O -8.64 -2.00 0.62
O -8.80 0.22 -1.36
Ca -6.62 0.30 -1.71
O -6.39 0.13 0.58
Ca -8.59 0.14 0.77
Ca -4.45 -2.08 -2.04
O -4.18 -2.15 0.23
O -4.36 0.20 -1.88
Ca -4.17 0.09 0.36
O -2.24 -2.06 -2.22
Ca -1.93 -2.30 0.06
Ca -2.11 0.19 -2.15
O -1.89 0.17 0.24
Ca -0.06 -2.34 -2.70
O 0.20 -2.55 -0.54
O 0.09 -0.06 -2.52
Ca 0.39 -0.28 -0.21
O 0.53 -0.56 2.20
Ca -0.67 1.12 1.96
O 1.11 1.88 0.96
O 2.27 -2.43 -2.91
Ca 2.44 -2.67 -0.64
Ca 2.33 -0.21 -2.85
O 2.56 -0.28 -0.53
Ca 2.51 0.27 1.95
Ca 2.86 2.08 -0.23
Ca 4.52 -2.37 -2.96
O 4.63 -2.57 -0.85
O 4.53 -0.22 -2.78
Ca 4.86 -0.38 -0.56
O 4.31 1.21 0.99

## Gate cut from silicon, H60Si43, heated, 1.5 ps at each temperature

| temperature (K) | bonds left from before heating | pieces | outcome |
| --- | --- | --- | --- |
| 300 | 100% | 1 | holds its shape |
| 700 | 100% | 1 | holds its shape |
| 1100 | 100% | 1 | holds its shape |
| 1600 | 100% | 1 | holds its shape |
| 2200 | 100% | 1 | holds its shape |

## Pyramid cut from silicon, H24Si21, heated, 1.5 ps at each temperature

temperature (K)	bonds left from before heating	pieces	outcome
300	100%	1	holds its shape
700	100%	1	holds its shape
1100	100%	1	holds its shape
1600	100%	1	holds its shape
2200	100%	1	holds its shape